Reaction enthalpies from bond strengths (calculated, gas phase, 298.15 K, bond dissociation enthalpies in kJ/mol, ±2 kJ/mol)

N#CCC(=O)CB(O)O + S -> O=C(S)CB(O)O + CC#N: ΔH -26 kJ/mol
  broken: C-C in N#CCC(=O)CB(O)O 314, S-H in S 380
  formed: C-S in O=C(S)CB(O)O 317, C-H in CC#N 403

N#CCC(=O)CCl + OO -> O=C(O)CCl + N#CCO: ΔH -278 kJ/mol
  broken: C-C in N#CCC(=O)CCl 309, O-O in OO 210
  formed: C-O in O=C(O)CCl 449, C-O in N#CCO 348

NC(=O)CC(=O)C(N)=O + CCl -> CC(N)=O + NC(=O)CC(=O)Cl: ΔH -28 kJ/mol
  broken: C-C in NC(=O)CC(=O)C(N)=O 339, C-Cl in CCl 350
  formed: C-C in CC(N)=O 367, C-Cl in NC(=O)CC(=O)Cl 350

NCC(=O)Br + Br -> O=C(Br)CBr + N: ΔH 7 kJ/mol
  broken: C-N in NCC(=O)Br 346, Br-H in Br 365
  formed: C-Br in O=C(Br)CBr 255, N-H in N 449

NCC(=O)C1CC1 + Cl -> NCC(=O)Cl + C1CC1: ΔH 23 kJ/mol
  broken: C-C in NCC(=O)C1CC1 400, Cl-H in Cl 431
  formed: C-Cl in NCC(=O)Cl 353, C-H in C1CC1 455